Computed positions (Å) and forces (eV/Å, ±0.009), distorted molecules. Atoms in the order of the SMILES, hydrogens last

## COP(=O)(OC)O/C=C\CN(C)C

Energy above the relaxed shape: 11.900 eV

atom  x (Å)   y (Å)   z (Å)   Fx (eV/Å)  Fy (eV/Å)  Fz (eV/Å)
C1    2.414   -3.328  0.100   3.087      2.460      2.090
O2    1.126   -2.942  -0.231  -1.247     4.136      -3.475
P3    0.935   -1.316  -1.145  10.624     -8.211     -4.231
O4    2.012   -1.266  -2.410  -3.640     0.695      5.770
O5    -0.340  -1.581  -1.801  -4.275     3.014      3.853
C6    -0.437  -2.313  -2.859  -8.473     -6.865     -1.989
O7    1.108   -0.482  0.098   -1.730     -0.099     0.938
C8    1.205   0.797   -0.366  6.609      -2.953     -6.004
C9    0.887   1.737   0.355   -0.954     9.948      3.887
C10   0.019   1.661   1.653   -5.011     -2.497     -8.595
N11   -1.346  2.365   1.361   9.184      2.027      -1.874
C12   -1.928  1.889   0.292   -12.216    -1.949     6.028
C13   -2.021  2.591   2.431   -0.337     -0.194     9.191
H14   3.373   -3.267  -0.630  -2.848     -0.502     0.880
H15   2.178   -4.255  0.569   0.973      -1.163     0.040
H16   2.803   -2.625  1.000   -0.688     -1.374     -1.650
H17   -0.470  -3.466  -2.746  0.857      1.946      0.539
H18   -0.002  -2.069  -3.672  4.378      1.944      -4.783
H19   -1.557  -2.210  -3.322  1.889      0.041      1.493
H20   2.107   0.809   -1.297  -3.120     0.318      2.519
H21   1.419   2.896   -0.109  -2.203     -3.534     1.772
H22   -0.364  0.618   1.705   0.916      0.163      0.602
H23   0.447   1.993   2.434   2.827      2.511      5.582
H24   -1.615  1.761   -0.534  5.894      -0.724     -10.457
H25   -2.324  0.773   0.504   0.175      1.337      -0.135
H26   -3.067  2.461   -0.058  3.151      -1.261     1.539
H27   -1.319  3.284   3.380   -1.783     -2.325     -2.698
H28   -2.373  1.550   2.941   0.223      2.080      -0.453
H29   -2.781  3.272   2.304   -2.264     1.033      -0.376

## C=C(C)C1=C[C@H]1C1CC1

Energy above the relaxed shape: 0.159 eV

atom  x (Å)   y (Å)   z (Å)   Fx (eV/Å)  Fy (eV/Å)  Fz (eV/Å)
C1    0.033   0.000   -2.195  0.023      -0.012     0.033
C2    1.011   -0.219  -1.304  -0.050     -0.003     -0.018
C3    2.463   -0.002  -1.610  0.020      -0.006     -0.017
C4    0.699   -0.697  0.022   -0.070     -0.001     -0.008
C5    1.108   -1.093  1.192   -2.914     0.751      -2.569
C6    -0.382  -1.117  0.980   -0.028     -0.014     -0.052
C7    -1.279  -0.121  1.652   0.007      -0.014     -0.001
C8    -1.152  1.337   1.330   0.005      0.032      -0.003
C9    -2.358  0.568   0.861   0.019      -0.015     -0.017
H10   0.255   0.349   -3.193  0.002      0.006      -0.002
H11   -1.001  -0.176  -1.936  0.002      -0.002     0.001
H12   3.013   -0.940  -1.520  0.002      0.010      0.000
H13   2.598   0.388   -2.616  -0.003     -0.011     0.009
H14   2.901   0.699   -0.899  0.009      0.013      0.008
H15   1.845   -1.274  1.825   2.993      -0.751     2.607
H16   -0.851  -2.087  0.818   0.005      0.014      0.007
H17   -1.537  -0.361  2.676   0.001      0.000      0.004
H18   -1.284  2.053   2.126   0.003      -0.002     -0.002
H19   -0.419  1.611   0.584   -0.009     -0.005     0.012
H20   -3.305  0.760   1.342   -0.014     0.006      0.007
H21   -2.420  0.336   -0.192  -0.002     0.005      0.002

## C=C[C@H](OC/C=C/c1cccs1)C(C)C

Energy above the relaxed shape: 1.927 eV

atom  x (Å)   y (Å)   z (Å)   Fx (eV/Å)  Fy (eV/Å)  Fz (eV/Å)
C1    -2.435  0.689   -0.076  -3.419     0.125      -0.051
C2    -1.578  1.643   -0.336  2.042      0.487      0.326
C3    -0.148  1.338   -0.717  0.094      0.666      -0.631
O4    0.821   1.913   0.174   -0.188     -0.460     0.705
C5    0.778   1.393   1.515   -3.997     -2.440     -0.829
C6    1.247   -0.068  1.628   -2.634     -0.876     -0.488
C7    0.379   -1.133  1.891   0.460      4.077      0.469
C8    0.684   -2.483  2.004   2.258      -2.341     -0.223
C9    -0.087  -3.569  2.315   -1.165     0.123      -0.830
C10   0.576   -4.826  2.121   -0.767     -0.012     1.009
C11   1.919   -4.654  1.792   -3.306     -0.816     0.834
S12   2.318   -3.056  1.660   0.338      1.634      -0.295
C13   0.269   1.880   -2.131  -1.336     -4.448     0.597
C14   0.134   3.282   -2.251  -3.059     4.537      1.796
C15   -0.540  1.098   -3.221  -2.227     -1.594     2.366
H16   -2.359  -0.357  -0.273  0.723      -0.480     0.016
H17   -3.495  0.991   0.143   1.106      -0.314     0.079
H18   -1.828  2.663   -0.114  -0.137     0.363      -0.127
H19   -0.091  0.252   -0.711  0.422      -0.222     -0.086
H20   -0.373  1.423   1.889   2.570      0.022      -0.595
H21   1.350   1.998   2.119   1.274      1.562      1.111
H22   2.195   -0.282  1.198   0.944      -0.130     -0.002
H23   -0.633  -0.879  2.215   0.104      0.086      -0.194
H24   -1.169  -3.376  2.471   0.821      -0.631     0.135
H25   0.034   -5.779  2.381   1.063      1.014      -0.591
H26   2.513   -5.498  1.736   1.680      -0.978     -0.343
H27   1.293   1.558   -2.211  0.599      0.008      -0.180
H28   0.432   3.680   -3.165  0.744      0.422      -1.789
H29   -1.042  3.646   -2.211  2.763      -0.961     0.204
H30   0.701   3.863   -1.472  -0.692     -0.640     -0.550
H31   -1.705  1.315   -3.178  2.361      -0.228     0.063
H32   -0.204  1.361   -4.172  0.549      0.334      -1.631
H33   -0.453  -0.061  -3.080  0.010      2.111      -0.268

## O=C(CCl)OC(=O)Cc1ccccc1

Energy above the relaxed shape: 0.767 eV

atom  x (Å)   y (Å)   z (Å)   Fx (eV/Å)  Fy (eV/Å)  Fz (eV/Å)
O1    -0.259  -0.167  2.674   0.076      -0.065     0.020
C2    0.554   0.434   2.042   -0.177     0.642      -0.354
C3    1.980   0.037   1.759   -1.613     5.643      -3.177
Cl4   2.381   -1.274  2.478   2.261      -7.313     4.022
O5    0.326   1.643   1.452   -0.195     0.042      -0.010
C6    -0.978  1.994   1.080   0.079      -0.017     0.031
O7    -1.309  3.129   1.197   -0.029     0.034      -0.005
C8    -1.793  0.896   0.435   -0.008     0.004      -0.033
C9    -0.984  0.062   -0.527  -0.004     0.000      0.024
C10   -0.465  0.646   -1.684  -0.009     -0.004     -0.004
C11   0.308   -0.099  -2.565  0.000      0.024      -0.006
C12   0.575   -1.439  -2.298  -0.011     -0.002     0.019
C13   0.060   -2.028  -1.149  0.007      -0.022     0.000
C14   -0.716  -1.281  -0.268  -0.008     0.019      -0.005
H15   2.078   -0.108  0.684   -0.190     0.544      -0.234
H16   2.647   0.837   2.068   -0.201     0.494      -0.291
H17   -2.204  0.273   1.227   -0.004     -0.004     0.011
H18   -2.617  1.399   -0.068  0.009      -0.008     0.012
H19   -0.668  1.689   -1.894  0.002      -0.002     0.001
H20   0.701   0.366   -3.458  0.004      -0.009     0.003
H21   1.175   -2.019  -2.983  0.014      -0.005     -0.009
H22   0.262   -3.068  -0.935  -0.001     0.004      -0.004
H23   -1.105  -1.739  0.632   0.000      0.001      -0.009

## CCN(C(=O)O)C(=O)O

Energy above the relaxed shape: 1.683 eV

atom  x (Å)   y (Å)   z (Å)   Fx (eV/Å)  Fy (eV/Å)  Fz (eV/Å)
C1    0.996   0.498   -1.646  1.136      0.778      -0.350
C2    0.104   -0.621  -1.115  -2.769     4.478      0.376
N3    -0.057  -0.295  0.317   -2.286     -1.372     3.129
C4    0.735   -1.020  1.251   4.572      2.480      1.090
O5    1.852   -1.468  0.898   -3.989     0.094      0.840
O6    0.570   -0.675  2.619   3.356      -3.299     -3.022
C7    -1.177  0.405   0.859   1.475      1.015      -3.782
O8    -1.432  0.774   1.950   0.021      -0.648     3.406
O9    -1.860  0.979   -0.131  -0.896     0.217      -1.071
H10   1.126   0.293   -2.710  0.256      0.326      -0.087
H11   2.019   0.493   -1.153  -1.266     -0.310     -0.549
H12   0.630   1.573   -1.529  -0.079     -1.692     -0.066
H13   -0.952  -0.578  -1.601  2.041      -0.445     0.776
H14   0.567   -1.522  -1.101  1.193      -2.699     -0.583
H15   -0.218  -0.259  2.797   -3.203     1.701      0.297
H16   -2.463  1.610   0.317   0.440      -0.621     -0.404

## CN(C)C/C=C\COS(C)(=O)=O

Energy above the relaxed shape: 0.316 eV

atom  x (Å)   y (Å)   z (Å)   Fx (eV/Å)  Fy (eV/Å)  Fz (eV/Å)
C1    -2.055  0.304   1.468   0.152      -0.337     2.478
N2    -0.780  0.633   0.921   0.277      0.742      -1.279
C3    -0.855  1.973   0.304   1.665      -0.407     0.410
C4    0.267   0.556   1.914   0.742      0.297      0.361
C5    1.680   0.805   1.354   -1.588     0.537      1.146
C6    2.247   0.037   0.460   1.722      -0.917     -2.111
C7    1.645   -1.172  -0.219  -0.073     -0.059     0.607
O8    1.590   -0.897  -1.661  -0.313     0.005      0.803
S9    0.515   -1.734  -2.478  1.293      -1.330     1.057
C10   -0.936  -0.820  -2.272  -0.194     1.742      0.741
O11   0.962   -1.652  -3.808  -0.040     0.196      -1.063
O12   0.391   -3.022  -1.850  -0.340     0.813      -0.239
H13   -1.975  -0.703  1.948   -0.395     0.595      -0.614
H14   -2.311  1.004   2.326   -0.027     -0.453     -0.755
H15   -2.831  0.360   0.729   -0.320     -0.163     -0.317
H16   -1.609  1.963   -0.464  -0.368     0.164      -0.111
H17   0.132   2.180   -0.177  -0.808     -0.034     0.340
H18   -1.036  2.750   1.077   -0.163     -0.177     -0.390
H19   0.243   -0.439  2.369   -0.104     0.067      -0.053
H20   0.084   1.280   2.735   0.015      -0.144     -0.154
H21   2.210   1.670   1.742   -0.008     -0.136     -0.063
H22   3.249   0.300   0.070   -0.600     -0.125     0.398
H23   0.644   -1.327  0.201   0.141      -0.091     -0.443
H24   2.233   -2.102  -0.073  -0.257     0.718      -0.135
H25   -1.112  -0.648  -1.177  0.096      -0.268     -0.984
H26   -0.808  0.175   -2.781  -0.075     -1.060     0.455
H27   -1.716  -1.389  -2.743  -0.434     -0.175     -0.083